Distorted molecules: calculated positions (bohr), displacements from the relaxed shape (bohr), forces (hartree/bohr, ±0.00018) and work on the way back, half of force times distance (hartree); atoms in the order of the SMILES, hydrogens last

## O=C(Nc1ccc(F)cc1)Nc1ccc(F)cc1

28
positions, displacements, forces, work
O -5.106 -1.496 -1.368 -0.031 -0.020 -0.003 0.0399 0.0173 0.0189 0.0008
C -3.281 -0.517 -0.206 0.036 0.013 0.025 -0.0267 -0.0375 -0.0449 0.0013
N -0.778 -0.866 -0.729 0.042 0.027 0.066 -0.0255 -0.0490 -0.0513 0.0029
C 0.227 -2.390 -2.764 0.050 0.000 -0.013 -0.0209 0.0098 0.0145 0.0006
C 2.749 -2.056 -3.344 0.007 0.032 -0.048 0.0241 0.0113 0.0140 0.0001
C 3.961 -3.544 -5.124 0.062 -0.020 0.035 -0.0489 -0.0172 -0.0144 0.0016
C 2.473 -5.285 -6.500 0.018 -0.026 -0.027 -0.0007 0.0168 0.0241 0.0006
F 3.619 -6.663 -8.265 0.062 -0.008 0.025 0.0000 -0.0060 -0.0069 0.0001
C -0.105 -5.600 -5.981 -0.021 -0.008 -0.007 0.0169 -0.0089 -0.0146 0.0001
C -1.215 -4.158 -4.109 0.025 0.001 -0.010 0.0195 0.0067 0.0016 -0.0002
N -3.698 0.954 1.788 0.054 -0.091 -0.029 -0.0409 0.0559 0.0443 0.0043
C -1.992 2.481 3.183 -0.047 0.025 -0.003 0.0355 -0.0288 0.0027 0.0012
C -0.040 1.208 4.540 0.032 -0.019 -0.040 -0.0179 0.0487 -0.0028 0.0007
C 1.690 2.645 5.907 -0.008 0.035 -0.032 0.0051 -0.0063 0.0016 0.0002
C 1.601 5.270 5.957 0.075 0.052 0.021 -0.0450 -0.0358 -0.0251 0.0029
F 3.252 6.512 7.280 0.038 -0.046 0.015 0.0168 0.0196 0.0129 0.0000
C -0.402 6.430 4.685 -0.061 -0.057 0.069 0.0367 0.0576 0.0072 0.0025
C -2.051 5.108 3.189 0.013 0.020 -0.026 -0.0161 -0.0187 0.0031 0.0003
H 0.433 0.199 0.092 -0.004 0.019 -0.047 0.0316 0.0292 0.0237 0.0003
H 3.901 -0.647 -2.289 0.057 0.064 -0.030 -0.0116 -0.0112 -0.0084 0.0006
H 5.852 -3.325 -5.610 -0.026 -0.024 -0.014 0.0298 0.0039 -0.0045 0.0004
H -1.218 -6.993 -7.041 -0.066 -0.027 -0.002 0.0070 0.0081 0.0053 0.0003
H -3.140 -4.421 -3.749 0.081 -0.036 -0.054 -0.0228 0.0006 0.0084 0.0012
H -5.517 1.659 1.918 0.048 0.048 0.027 0.0164 -0.0169 -0.0081 0.0001
H -0.045 -0.773 4.631 -0.018 0.041 0.018 0.0021 -0.0226 0.0000 0.0005
H 3.102 1.705 7.010 -0.063 0.012 -0.012 0.0067 -0.0033 0.0031 0.0002
H -0.316 8.576 4.673 0.094 0.051 0.006 -0.0091 -0.0300 0.0003 0.0012
H -3.552 6.026 2.185 -0.040 -0.014 0.054 -0.0019 0.0069 -0.0047 0.0001

Sum of the work: 0.0248 hartree. Energy above the relaxed shape: 0.0249 hartree

## NC[C@H]1C=C[C@H](CC(=O)O)C=C1

25
positions, displacements, forces, work
N 2.138 4.380 -3.967 0.000 0.000 0.000 -0.0002 -0.0001 -0.0002 0.0000
C -0.216 3.289 -4.871 0.000 0.000 0.000 0.0002 0.0000 -0.0001 0.0000
C -1.480 1.338 -3.102 0.000 0.000 0.000 0.0019 -0.0017 0.0006 0.0000
C 0.215 -0.896 -2.718 0.000 0.000 0.000 -0.0004 0.0001 -0.0007 0.0000
C 1.120 -1.624 -0.481 0.000 0.000 0.000 0.0000 0.0000 -0.0003 0.0000
C 0.450 -0.365 1.971 0.000 0.000 0.000 -0.0001 0.0003 0.0006 0.0000
C -0.758 -2.251 3.804 0.000 0.000 0.000 0.0002 -0.0004 0.0001 0.0000
C 1.032 -4.289 4.654 0.000 0.000 0.000 -0.0006 0.0004 0.0002 0.0000
O 3.291 -4.275 4.397 0.000 0.000 0.000 0.0004 -0.0001 0.0000 0.0000
O -0.202 -6.189 5.822 0.000 0.000 0.000 0.0000 0.0001 0.0000 0.0000
C -1.300 1.832 1.593 0.000 0.000 0.000 0.0017 -0.0024 -0.0001 0.0000
C -2.197 2.548 -0.649 0.000 0.000 0.000 0.0762 -0.0942 0.0060 0.0000
H 3.414 2.991 -3.644 0.000 0.000 0.000 0.0000 0.0000 0.0001 0.0000
H 1.850 5.235 -2.280 0.000 0.000 0.000 0.0001 0.0000 0.0002 0.0000
H 0.147 2.391 -6.692 0.000 0.000 0.000 -0.0001 0.0001 0.0001 0.0000
H -1.547 4.826 -5.215 0.000 0.000 0.000 -0.0001 0.0002 -0.0002 0.0000
H -3.203 0.718 -4.074 0.000 0.000 0.000 -0.0001 -0.0001 0.0000 0.0000
H 0.772 -1.924 -4.402 0.000 0.000 0.000 0.0001 -0.0001 0.0000 0.0000
H 2.391 -3.224 -0.368 0.000 0.000 0.000 -0.0002 0.0002 0.0001 0.0000
H 2.193 0.299 2.866 0.000 0.000 0.000 0.0001 -0.0001 0.0001 0.0000
H -1.406 -1.285 5.511 0.000 0.000 0.000 0.0000 0.0000 -0.0001 0.0000
H -2.419 -3.132 2.962 0.000 0.000 0.000 0.0000 0.0000 0.0000 0.0000
H 1.076 -7.376 6.356 0.000 0.000 0.000 0.0001 -0.0001 0.0000 0.0000
H -1.886 2.838 3.281 0.000 0.000 0.000 -0.0001 0.0001 -0.0002 0.0000
H -3.327 3.953 -0.739 0.153 -0.191 0.013 -0.0793 0.0982 -0.0063 0.0155

Sum of the work: 0.0155 hartree. Energy above the relaxed shape: 0.0136 hartree

## COc1ccc(C(=O)/C=C\[C@@H](O)C(F)F)cc1

29
positions, displacements, forces, work
C 10.069 1.434 2.090 0.000 0.000 0.000 0.0006 -0.0001 -0.0004 0.0000
O 8.988 0.106 0.030 0.000 0.000 0.000 0.0004 0.0001 0.0002 0.0000
C 6.448 -0.141 0.000 0.000 0.000 0.000 -0.0004 0.0000 0.0002 0.0000
C 4.839 0.826 1.845 0.000 0.000 0.000 0.0004 -0.0002 -0.0002 0.0000
C 2.247 0.444 1.621 0.000 0.000 0.000 -0.0008 0.0001 0.0004 0.0000
C 1.236 -0.870 -0.420 0.000 0.000 0.000 0.0004 -0.0005 -0.0018 0.0000
C -1.513 -1.264 -0.752 0.000 0.000 0.000 0.0076 -0.0019 0.0012 0.0000
O -2.346 -2.059 -2.765 0.000 0.000 0.000 -0.0003 0.0005 0.0000 0.0000
C -3.226 -0.703 1.393 0.000 0.000 0.000 0.0550 -0.0146 -0.0096 0.0000
C -5.561 -0.150 0.954 0.112 -0.033 -0.168 -0.0861 0.0251 0.0803 0.0120
C -7.030 0.082 -1.377 0.000 0.000 0.000 0.0046 -0.0015 -0.0262 0.0000
O -7.537 -2.299 -2.457 0.000 0.000 0.000 -0.0020 -0.0020 -0.0029 0.0000
C -9.563 1.363 -1.069 0.000 0.000 0.000 0.0015 -0.0005 0.0057 0.0000
F -10.974 0.188 0.716 0.000 0.000 0.000 -0.0001 0.0005 -0.0005 0.0000
F -9.195 3.777 -0.265 0.000 0.000 0.000 -0.0002 0.0001 -0.0003 0.0000
C 2.882 -1.814 -2.271 0.000 0.000 0.000 0.0007 0.0003 0.0007 0.0000
C 5.453 -1.467 -2.063 0.000 0.000 0.000 -0.0003 -0.0001 -0.0006 0.0000
H 9.661 0.490 3.875 0.000 0.000 0.000 -0.0002 -0.0001 0.0002 0.0000
H 9.384 3.376 2.160 0.000 0.000 0.000 -0.0001 0.0002 0.0000 0.0000
H 12.091 1.432 1.758 0.000 0.000 0.000 -0.0004 0.0000 0.0000 0.0000
H 5.565 1.864 3.440 0.000 0.000 0.000 0.0001 0.0002 0.0003 0.0000
H 1.021 1.229 3.054 0.000 0.000 0.000 0.0003 0.0000 -0.0002 0.0000
H -2.439 -0.798 3.276 0.000 0.000 0.000 -0.0040 0.0011 -0.0004 0.0000
H -6.782 0.221 2.807 0.000 0.000 0.000 0.0257 -0.0078 -0.0408 0.0000
H -5.924 1.255 -2.673 0.000 0.000 0.000 -0.0027 0.0016 -0.0050 0.0000
H -5.890 -2.940 -2.927 0.000 0.000 0.000 -0.0007 0.0002 0.0000 0.0000
H -10.633 1.394 -2.824 0.000 0.000 0.000 0.0008 -0.0005 -0.0002 0.0000
H 2.090 -2.822 -3.859 0.000 0.000 0.000 -0.0001 0.0000 -0.0002 0.0000
H 6.744 -2.193 -3.469 0.000 0.000 0.000 0.0001 0.0000 0.0001 0.0000

Sum of the work: 0.0120 hartree. Energy above the relaxed shape: 0.0126 hartree

## O=C(C[C@@H]1CO1)OO

14
positions, displacements, forces, work
O 3.778 0.677 1.123 0.000 0.000 0.000 -0.0001 -0.0004 -0.0002 0.0000
C 1.625 1.342 1.461 0.000 0.000 0.000 -0.0005 0.0026 0.0003 0.0000
C -0.504 1.182 -0.411 0.000 0.000 0.000 0.0124 0.0023 0.0100 0.0000
C -0.399 -1.269 -1.836 0.000 0.000 0.000 0.0529 0.0444 0.0245 0.0000
C -2.727 -2.259 -2.347 -0.008 0.247 0.324 -0.0088 -0.1204 -0.1458 0.0385
O -1.364 -3.407 -0.511 0.000 0.000 0.000 0.0109 -0.0043 0.0470 0.0000
O 0.843 2.390 3.636 0.000 0.000 0.000 0.0004 -0.0001 0.0006 0.0000
O 2.913 2.613 5.381 0.000 0.000 0.000 0.0004 -0.0002 0.0000 0.0000
H -0.277 2.764 -1.715 0.000 0.000 0.000 -0.0005 -0.0008 -0.0008 0.0000
H -2.304 1.388 0.559 0.000 0.000 0.000 0.0002 -0.0002 0.0000 0.0000
H 1.340 -1.630 -2.850 0.000 0.000 0.000 -0.0057 -0.0001 -0.0061 0.0000
H -2.672 -3.744 -4.296 0.000 0.000 0.000 -0.0071 0.0450 0.0487 0.0000
H -4.520 -1.633 -2.251 0.000 0.000 0.000 -0.0541 0.0320 0.0217 0.0000
H 4.267 1.840 4.380 0.000 0.000 0.000 -0.0003 0.0002 0.0003 0.0000

Sum of the work: 0.0385 hartree. Energy above the relaxed shape: 0.0437 hartree